**Conformers (calculated, isolated molecules, atoms numbered as in the SMILES, hydrogens last, ±0.4 kJ/mol)**

**COC(=O)c1c[nH]c(C(F)(F)F)n1**

| conformer | shape | energy above the lowest (kJ/mol) |
| --- | --- | --- |
| 1 | C1-O2-C3-O4 0°; O2-C3-C5-C6 179°; N7-C8-C9-F10 -119° | 0.00 |
| 2 | C1-O2-C3-O4 0°; O2-C3-C5-C6 0°; N7-C8-C9-F10 -1° | 3.78 |

**COC(=O)c1c[nH]c(C=O)n1**

| conformer | shape | energy above the lowest (kJ/mol) |
| --- | --- | --- |
| 1 | C1-O2-C3-O4 0°; O2-C3-C5-C6 180°; N7-C8-C9-O10 0° | 0.00 |
| 2 | C1-O2-C3-O4 0°; O2-C3-C5-C6 1°; N7-C8-C9-O10 0° | 3.29 |
| 3 | C1-O2-C3-O4 0°; O2-C3-C5-C6 -179°; N7-C8-C9-O10 -180° | 28.69 |
| 4 | C1-O2-C3-O4 -170°; O2-C3-C5-C6 -169°; N7-C8-C9-O10 1° | 30.90 |

**COC(=O)c1c[nH]c(CN)n1**

| conformer | shape | energy above the lowest (kJ/mol) |
| --- | --- | --- |
| 1 | C1-O2-C3-O4 0°; O2-C3-C5-C6 -180°; N7-C8-C9-N10 -28°; C8-C9-N10-H19 165° | 0.00 |
| 2 | C1-O2-C3-O4 -1°; O2-C3-C5-C6 -2°; N7-C8-C9-N10 -28°; C8-C9-N10-H19 165° | 2.70 |
| 3 | C1-O2-C3-O4 0°; O2-C3-C5-C6 179°; N7-C8-C9-N10 -179°; C8-C9-N10-H19 -57° | 9.05 |
| 4 | C1-O2-C3-O4 0°; O2-C3-C5-C6 0°; N7-C8-C9-N10 180°; C8-C9-N10-H19 -56° | 11.50 |